## Bonds broken and formed, computed (gas phase, 298.15 K, bond dissociation enthalpies in kJ/mol, machine-learned potential, ±3 kJ/mol)

COP(=O)(OC)OCC(=O)OCC(N)=O + hydrogen, [H][H] -> acetamide, CC(N)=O + COP(=O)(OC)OCC(=O)O: ΔH -62.1 kJ/mol
  broken: C-O in COP(=O)(OC)OCC(=O)OCC(N)=O 385.9, H-H in hydrogen, [H][H] 435.4
  formed: C-H in acetamide, CC(N)=O 412.2, O-H in COP(=O)(OC)OCC(=O)O 471.2